## Enthalpies of isomers (calculated, isolated molecules, 298.15 K)

### C9H10O5S2 (±0.3 kcal/mol)

| isomer | enthalpy above the lowest of these (kcal/mol) |
| --- | --- |
| CS(=O)(=O)[C@H]1Oc2sccc2C[C@H]1C(=O)O | 1.2 |
| CS(=O)(=O)[C@H]1Oc2sccc2C[C@@H]1C(=O)O | 0.0 |

### C6H7N3O (±0.5 kcal/mol)

| isomer | enthalpy above the lowest of these (kcal/mol) |
| --- | --- |
| C=Cc1cc(C(N)=O)n[nH]1 | 14.4 |
| Cc1ncc(/C=N/O)cn1 | 45.2 |
| C=Cc1nc(C(N)=O)c[nH]1 | 0.0 |
| c1coc([C@H]2CN=NN2)c1 | 60.3 |

### C6H9FN2O3S (±0.2 kcal/mol)

| isomer | enthalpy above the lowest of these (kcal/mol) |
| --- | --- |
| CC(=O)N[C@]1([N+](=O)[O-])CCS[C@@H]1F | 0.0 |
| CC(=O)N[C@]1([N+](=O)[O-])CCS[C@H]1F | 0.4 |

### C15H18N8O (±1 kcal/mol)

| isomer | enthalpy above the lowest of these (kcal/mol) |
| --- | --- |
| CCO[C@H](Nc1nncc(N(C)c2ccncn2)n1)n1cccc1 | 4.9 |
| c1nnc2cc(OC[C@H](N[C@@H]3CCNC3)n3nccn3)ccc2n1 | 32.6 |
| CNc1cccnc1[C@](O)(CCCc1cnncn1)n1cncn1 | 0.0 |
| CC/C(=C\c1ccnnn1)c1cnc(C(=O)N[C@H]2CNCN2)cn1 | 23.9 |

### C13H13N3O2 (±0.8 kcal/mol)

| isomer | enthalpy above the lowest of these (kcal/mol) |
| --- | --- |
| CC(=O)Nc1c(C)cccc1Oc1cncnc1 | 6.6 |
| COC(=O)c1ccc(NCc2cncnc2)cc1 | 7.7 |
| O=CCc1cc(NC(=O)Nc2ccccc2)c[nH]1 | 0.0 |

### C11H12N2O (±0.2 kcal/mol)

| isomer | enthalpy above the lowest of these (kcal/mol) |
| --- | --- |
| C/N=C(\CCO)c1ccc(C#N)cc1 | 1.8 |
| C/N=C(/CCO)c1ccc(C#N)cc1 | 0.0 |

### C12H19N2O3PS (±0.8 kcal/mol)

| isomer | enthalpy above the lowest of these (kcal/mol) |
| --- | --- |
| C=Cc1cc(NO)c(N)c(S(=O)(=O)CC)c1P(C)C | 61.8 |
| CP(C)c1cnc(O)c(NS(=O)(=O)C2CCCC2)c1 | 0.0 |

### C5H11NOS2 (±0.19 kcal/mol)

| isomer | enthalpy above the lowest of these (kcal/mol) |
| --- | --- |
| C/N=C(/C[S@](C)=O)SC | 0.0 |
| C/N=C(\C[S@](C)=O)SC | 0.0 |